Conformers, computed (gas phase, atoms numbered as in the SMILES, hydrogens last, machine-learned potential, ±0.004 eV)

CCO[C@H]1Cc2c(O[C@H]3CC[C@@H]4OCC[C@H]4C3)c[nH]c2CO1

conformer,shape,relative energy (eV)
1,C1-C2-O3-C4 -85°; C2-O3-C4-C5 170°; C6-C7-O8-C9 176°; C7-O8-C9-C10 160°; O8 on C9 equatorial; O13 on C12 equatorial; C15 on C16 equatorial,0.000
2,C1-C2-O3-C4 -84°; C2-O3-C4-C5 170°; C6-C7-O8-C9 173°; C7-O8-C9-C10 162°; O8 on C9 equatorial; O13 on C12 equatorial; C15 on C16 equatorial,0.000
3,C1-C2-O3-C4 -84°; C2-O3-C4-C5 170°; C6-C7-O8-C9 -179°; C7-O8-C9-C10 159°; O8 on C9 equatorial; O13 on C12 equatorial; C15 on C16 equatorial,0.002
4,C1-C2-O3-C4 -174°; C2-O3-C4-C5 172°; C6-C7-O8-C9 -109°; C7-O8-C9-C10 69°; O8 on C9 equatorial; O13 on C12 equatorial; C15 on C16 equatorial,0.025
5,C1-C2-O3-C4 103°; C2-O3-C4-C5 174°; C6-C7-O8-C9 -176°; C7-O8-C9-C10 76°; O8 on C9 equatorial; O13 on C12 equatorial; C15 on C16 equatorial,0.032

CCO[C@H]1Cc2c(O[C@H]3CC[C@@H]4OCC[C@@H]4C3)c[nH]c2CO1

conformer,shape,relative energy (eV)
1,C1-C2-O3-C4 -175°; C2-O3-C4-C5 172°; C6-C7-O8-C9 68°; C7-O8-C9-C10 69°; O8 on C9 axial; O13 on C12 axial; C15 on C16 equatorial,0.000
2,C1-C2-O3-C4 105°; C2-O3-C4-C5 175°; C6-C7-O8-C9 177°; C7-O8-C9-C10 164°; O8 on C9 axial; O13 on C12 axial; C15 on C16 equatorial,0.028
3,C1-C2-O3-C4 -86°; C2-O3-C4-C5 167°; C6-C7-O8-C9 -175°; C7-O8-C9-C10 75°; O8 on C9 axial; O13 on C12 axial; C15 on C16 equatorial,0.029
4,C1-C2-O3-C4 -85°; C2-O3-C4-C5 168°; C6-C7-O8-C9 68°; C7-O8-C9-C10 69°; O8 on C9 axial; O13 on C12 axial; C15 on C16 equatorial,0.050

CCO[C@H]1Cc2ccncc2[C@@H]1NC(C)=O

conformer,shape,relative energy (eV)
1,C1-C2-O3-C4 175°; C2-O3-C4-C5 164°; C11-C12-N13-C14 169°; C12-N13-C14-C15 180°,0.000
2,C1-C2-O3-C4 179°; C2-O3-C4-C5 164°; C11-C12-N13-C14 167°; C12-N13-C14-C15 -177°,0.000
3,C1-C2-O3-C4 -172°; C2-O3-C4-C5 175°; C11-C12-N13-C14 127°; C12-N13-C14-C15 -172°,0.023
4,C1-C2-O3-C4 -179°; C2-O3-C4-C5 87°; C11-C12-N13-C14 172°; C12-N13-C14-C15 -176°,0.064
5,C1-C2-O3-C4 176°; C2-O3-C4-C5 70°; C11-C12-N13-C14 87°; C12-N13-C14-C15 177°,0.078

CCO[C@H]1Cc2ccnnc2CC[C@]1(N)OC

conformer,shape,relative energy (eV)
1,C1-C2-O3-C4 179°; C2-O3-C4-C5 71°; C13-C14-N15-H32 173°; C13-C14-O16-C17 57°,0.000
2,C1-C2-O3-C4 -180°; C2-O3-C4-C5 71°; C13-C14-N15-H32 -29°; C13-C14-O16-C17 71°; hydrogen bond N15-H···O3 2.23 Å,0.059
3,C1-C2-O3-C4 179°; C2-O3-C4-C5 130°; C13-C14-N15-H32 -55°; C13-C14-O16-C17 72°,0.065
4,C1-C2-O3-C4 82°; C2-O3-C4-C5 91°; C13-C14-N15-H32 -179°; C13-C14-O16-C17 -50°,0.146
5,C1-C2-O3-C4 -71°; C2-O3-C4-C5 107°; C13-C14-N15-H32 -38°; C13-C14-O16-C17 70°,0.151